Calculated reaction thermochemistry (isolated molecules, 298.15 K, ±2 to 5 kJ/mol):

{"reaction": "CNc1ccc(C#CN2CCCC(C#N)CS2)cc1 + water, O -> CNc1ccc(C#CN2CCCC(C(N)=O)CS2)cc1", "heat_of_reaction_kj_per_mol": -67}
{"reaction": "CNc1ccc(C#CN2CCCC(C#N)CS2)cc1 + chlorine, ClCl -> CNc1ccc(C#CN2CCC(Cl)C(C#N)CS2)cc1 + hydrogen chloride, Cl", "heat_of_reaction_kj_per_mol": -113}
{"reaction": "CNc1ccc(C#CN2CCCC(C#N)CS2)cc1 + nitric acid, O[N+](=O)[O-] -> CNc1ccc(C#CN2CCCC(C#N)CS2)c([N+](=O)[O-])c1 + water, O", "heat_of_reaction_kj_per_mol": -123}
{"reaction": "CNc1ccc(C#CN2CCCC(C#N)CS2)cc1 + chlorine, ClCl -> CNc1ccc(C#CN2CCCC(C#N)CS2)c(Cl)c1 + hydrogen chloride, Cl", "heat_of_reaction_kj_per_mol": -128}
{"reaction": "CNc1ccc(C#CN2CCCC(C#N)CS2)cc1 + chlorine, ClCl -> CNc1ccc(C#CN2CCCC(C#N)C(Cl)S2)cc1 + hydrogen chloride, Cl", "heat_of_reaction_kj_per_mol": -111}
{"reaction": "CNc1ccc(C#CN2CCCC(C#N)CS2)cc1 + nitric acid, O[N+](=O)[O-] -> CNc1ccc(C#CN2CCCC(C#N)CS2)cc1[N+](=O)[O-] + water, O", "heat_of_reaction_kj_per_mol": -138}
{"reaction": "CNc1ccc(C#CN2CCCC(C#N)CS2)cc1 + chlorine, ClCl -> CNc1ccc(C#CN2CCCC(C#N)CS2)cc1Cl + hydrogen chloride, Cl", "heat_of_reaction_kj_per_mol": -127}
{"reaction": "CNc1ccc(C#CN2CCCC(C#N)CS2)cc1 + hydrogen, [H][H] -> CNc1ccc(C=CN2CCCC(C#N)CS2)cc1", "heat_of_reaction_kj_per_mol": -189}
{"reaction": "N#CNC(OC(F)(F)F)C(=O)O + methanol, CO -> COC(=O)C(NC#N)OC(F)(F)F + water, O", "heat_of_reaction_kj_per_mol": -23}
{"reaction": "N#CNC(OC(F)(F)F)C(=O)O + methylamine, CN -> CNC(=O)C(NC#N)OC(F)(F)F + water, O", "heat_of_reaction_kj_per_mol": -50}
{"reaction": "N#CNC(OC(F)(F)F)C(=O)O + chlorine, ClCl -> N#CNC(Cl)(OC(F)(F)F)C(=O)O + hydrogen chloride, Cl", "heat_of_reaction_kj_per_mol": -98}
{"reaction": "N#CNC(OC(F)(F)F)C(=O)O + methane, C -> acetic acid, CC(=O)O + N#CNCOC(F)(F)F", "heat_of_reaction_kj_per_mol": -6}
{"reaction": "N#CNC(OC(F)(F)F)C(=O)O -> N#CNCOC(F)(F)F + carbon dioxide, O=C=O", "heat_of_reaction_kj_per_mol": -44}
{"reaction": "N#CNC(OC(F)(F)F)C(=O)O + methane, C -> CC(NC#N)OC(F)(F)F + formic acid, O=CO", "heat_of_reaction_kj_per_mol": -4}
{"reaction": "N#CNC(OC(F)(F)F)C(=O)O + water, O -> NC(=O)NC(OC(F)(F)F)C(=O)O", "heat_of_reaction_kj_per_mol": -138}
{"reaction": "O=C(O)CC(O)(O)CC(F)(F)F -> CC(O)(O)CC(F)(F)F + carbon dioxide, O=C=O", "heat_of_reaction_kj_per_mol": -26}
{"reaction": "O=C(O)CC(O)(O)CC(F)(F)F -> O=C(O)C=C(O)CC(F)(F)F + water, O", "heat_of_reaction_kj_per_mol": 28}
{"reaction": "O=C(O)CC(O)(O)CC(F)(F)F + methanol, CO -> COC(=O)CC(O)(O)CC(F)(F)F + water, O", "heat_of_reaction_kj_per_mol": -23}
{"reaction": "O=C(O)CC(O)(O)CC(F)(F)F + methane, C -> CCC(O)(O)CC(=O)O + fluoroform, FC(F)F", "heat_of_reaction_kj_per_mol": 26}
{"reaction": "O=C(O)CC(O)(O)CC(F)(F)F + chlorine, ClCl -> O=C(O)C(Cl)C(O)(O)CC(F)(F)F + hydrogen chloride, Cl", "heat_of_reaction_kj_per_mol": -100}
{"reaction": "O=C(O)CC(O)(O)CC(F)(F)F + methylamine, CN -> CNC(=O)CC(O)(O)CC(F)(F)F + water, O", "heat_of_reaction_kj_per_mol": -39}
{"reaction": "O=C(O)CC(O)(O)CC(F)(F)F + chlorine, ClCl -> O=C(O)CC(O)(O)C(Cl)C(F)(F)F + hydrogen chloride, Cl", "heat_of_reaction_kj_per_mol": -94}
{"reaction": "O=C(O)CC(O)(O)CC(F)(F)F -> O=C(O)CC(O)=CC(F)(F)F + water, O", "heat_of_reaction_kj_per_mol": 73}
{"reaction": "CN(C)C1CC(C(N)=O)CCC1=O + chlorine, ClCl -> CN(C)C1CC(C(N)=O)CC(Cl)C1=O + hydrogen chloride, Cl", "heat_of_reaction_kj_per_mol": -117}
{"reaction": "CN(C)C1CC(C(N)=O)CCC1=O + hydrogen, [H][H] -> CN(C)C1CC(C(N)=O)CCC1O", "heat_of_reaction_kj_per_mol": -76}
{"reaction": "CN(C)C1CC(C(N)=O)CCC1=O + methylamine, CN -> CN=C1CCC(C(N)=O)CC1N(C)C + water, O", "heat_of_reaction_kj_per_mol": 2}
{"reaction": "CN(C)C1CC(C(N)=O)CCC1=O + water, O -> CN(C)C1CC(C(=O)O)CCC1=O + ammonia, N", "heat_of_reaction_kj_per_mol": 3}
{"reaction": "CN(C)C1CC(C(N)=O)CCC1=O + hydrogen cyanide, C#N -> CN(C)C1CC(C(N)=O)CCC1(O)C#N", "heat_of_reaction_kj_per_mol": -61}
{"reaction": "CN(C)C1CC(C(N)=O)CCC1=O + methane, C -> CC1CCC(=O)C(N(C)C)C1 + formamide, NC=O", "heat_of_reaction_kj_per_mol": 32}
{"reaction": "CN(C)C1CC(C(N)=O)CCC1=O + methanol, CO -> COC1(O)CCC(C(N)=O)CC1N(C)C", "heat_of_reaction_kj_per_mol": -43}
{"reaction": "CN(C)C1CC(C(N)=O)CCC1=O + water, O -> CN(C)C1CC(C(N)=O)CCC1(O)O", "heat_of_reaction_kj_per_mol": -35}
{"reaction": "COC(=O)COC(=O)CC1CC1 + hydrogen, [H][H] -> COC(=O)COC(=O)CC(C)C", "heat_of_reaction_kj_per_mol": -161}
{"reaction": "COC(=O)COC(=O)CC1CC1 + chlorine, ClCl -> O=C(COC(=O)CC1CC1)OCCl + hydrogen chloride, Cl", "heat_of_reaction_kj_per_mol": -110}
{"reaction": "COC(=O)COC(=O)CC1CC1 + chlorine, ClCl -> COC(=O)C(Cl)OC(=O)CC1CC1 + hydrogen chloride, Cl", "heat_of_reaction_kj_per_mol": -105}
{"reaction": "COC(=O)COC(=O)CC1CC1 + methane, C -> COC(=O)CC1CC1 + methyl acetate, COC(C)=O", "heat_of_reaction_kj_per_mol": 8}
{"reaction": "COC(=O)COC(=O)CC1CC1 + water, O -> COC(=O)CO + carboxymethylcyclopropane, O=C(O)CC1CC1", "heat_of_reaction_kj_per_mol": 6}
{"reaction": "COC(=O)COC(=O)CC1CC1 + water, O -> methanol, CO + O=C(O)COC(=O)CC1CC1", "heat_of_reaction_kj_per_mol": 22}
{"reaction": "COC(=O)COC(=O)CC1CC1 + methane, C -> ethylcyclopropane, CCC1CC1 + COC(=O)COC=O", "heat_of_reaction_kj_per_mol": 42}
{"reaction": "COC(=O)COC(=O)CC1CC1 + hydrogen, [H][H] -> CCCCC(=O)OCC(=O)OC", "heat_of_reaction_kj_per_mol": -151}
{"reaction": "CC(=O)C1CC(O)CO1 + water, O -> CC(O)(O)C1CC(O)CO1", "heat_of_reaction_kj_per_mol": -40}
{"reaction": "CC(=O)C1CC(O)CO1 + hydrogen cyanide, C#N -> CC(O)(C#N)C1CC(O)CO1", "heat_of_reaction_kj_per_mol": -54}
{"reaction": "CC(=O)C1CC(O)CO1 -> CC(=O)C1C=CCO1 + water, O", "heat_of_reaction_kj_per_mol": 46}
{"reaction": "CC(=O)C1CC(O)CO1 + hydrogen, [H][H] -> CC(O)C1CC(O)CO1", "heat_of_reaction_kj_per_mol": -64}
{"reaction": "CC(=O)C1CC(O)CO1 + methylamine, CN -> CN=C(C)C1CC(O)CO1 + water, O", "heat_of_reaction_kj_per_mol": -7}
{"reaction": "CC(=O)C1CC(O)CO1 -> CC(=O)C1CC=CO1 + water, O", "heat_of_reaction_kj_per_mol": 35}
{"reaction": "CC(=O)C1CC(O)CO1 + chlorine, ClCl -> CC(=O)C1OCC(O)C1Cl + hydrogen chloride, Cl", "heat_of_reaction_kj_per_mol": -118}
{"reaction": "CC(=O)C1CC(O)CO1 + chlorine, ClCl -> CC(=O)C1CC(O)C(Cl)O1 + hydrogen chloride, Cl", "heat_of_reaction_kj_per_mol": -140}